Effects of one substituent, calculated (isolated molecules):

**Length of the C-C bond**

| substituent | molecule | length of the C-C bond (Å) |
| --- | --- | --- |
| trimethylsilyl | CP(C)C(=O)C[Si](C)(C)C | 1.498 |
| H | CC(=O)P(C)C | 1.502 |
| methylthio | CSCC(=O)P(C)C | 1.512 |
| cyclopropyl | CP(C)C(=O)CC1CC1 | 1.519 |
| formyl | CP(C)C(=O)CC=O | 1.520 |
| carboxymethyl | CP(C)C(=O)CCC(=O)O | 1.521 |
| 4-chlorophenyl | CP(C)C(=O)Cc1ccc(Cl)cc1 | 1.522 |
| 2-thienyl | CP(C)C(=O)Cc1cccs1 | 1.528 |

**Length of the N:N bond**

| substituent | molecule | length of the N:N bond (Å) |
| --- | --- | --- |
| formyl | O=Cc1cc(C2CC2)n[nH]1 | 1.335 |
| carbamoyl | NC(=O)c1cc(C2CC2)n[nH]1 | 1.336 |
| methylsulfonyl | CS(=O)(=O)c1cc(C2CC2)n[nH]1 | 1.336 |
| cyano | N#Cc1cc(C2CC2)n[nH]1 | 1.337 |
| methylthio | CSc1cc(C2CC2)n[nH]1 | 1.341 |
| trifluoromethyl | FC(F)(F)c1cc(C2CC2)n[nH]1 | 1.341 |
| phenyl | c1ccc(-c2cc(C3CC3)n[nH]2)cc1 | 1.346 |
| vinyl | C=Cc1cc(C2CC2)n[nH]1 | 1.346 |
| chloro | Clc1cc(C2CC2)n[nH]1 | 1.348 |
| benzyl | c1ccc(Cc2cc(C3CC3)n[nH]2)cc1 | 1.348 |
| ethyl | CCc1cc(C2CC2)n[nH]1 | 1.349 |
| methyl | Cc1cc(C2CC2)n[nH]1 | 1.349 |
| cyclopropyl | c1c(C2CC2)n[nH]c1C1CC1 | 1.349 |
| isopropyl | CC(C)c1cc(C2CC2)n[nH]1 | 1.350 |
| acetoxy | CC(=O)Oc1cc(C2CC2)n[nH]1 | 1.351 |
| tert-butyl | CC(C)(C)c1cc(C2CC2)n[nH]1 | 1.351 |
| acetamido | CC(=O)Nc1cc(C2CC2)n[nH]1 | 1.351 |
| fluoro | Fc1cc(C2CC2)n[nH]1 | 1.356 |
| methoxy | COc1cc(C2CC2)n[nH]1 | 1.358 |
| dimethylamino | CN(C)c1cc(C2CC2)n[nH]1 | 1.360 |